Proton affinities (calculated, isolated molecules, 298.15 K, ±2 kJ/mol):

**CC(=O)OC(O)Cc1ccc(C)cc1**

ion formed,atom,proton affinity (kJ/mol)
CC(=[OH+])OC(O)Cc1ccc(C)cc1,O,860.6

**CC(=O)OC(O)Cc1ccncc1**

ion formed,atom,proton affinity (kJ/mol)
CC(=O)OC(O)Cc1cc[nH+]cc1,N,956.5
CC(=[OH+])OC(O)Cc1ccncc1,O,835.4

**CC(=O)OCC(N)O**

ion formed,atom,proton affinity (kJ/mol)
CC(=O)OCC([NH3+])O,N,919.7

**CC(=O)OCC(O)C#N**

ion formed,atom,proton affinity (kJ/mol)
CC(=O)OCC(O)C#[NH+],N,786.3

**CC(=O)OCC(O)O**

ion formed,atom,proton affinity (kJ/mol)
CC(=[OH+])OCC(O)O,O,855.3
CC(=O)[OH+]CC(O)O,O,769.3

**CC(=O)OCC(O)c1ccc(Cl)cc1**

ion formed,atom,proton affinity (kJ/mol)
CC(=[OH+])OCC(O)c1ccc(Cl)cc1,O,872.3
CC(=O)[OH+]CC(O)c1ccc(Cl)cc1,O,785.6

**CC(=O)OCC(O)c1ccncc1**

ion formed,atom,proton affinity (kJ/mol)
CC(=O)OCC(O)c1cc[nH+]cc1,N,951.8
CC(=[OH+])OCC(O)c1ccncc1,O,860.3
CC(=O)[OH+]CC(O)c1ccncc1,O,774.6

**CC(C)(C)C(O)CC1CCC1**

ion formed,atom,proton affinity (kJ/mol)
CC(C)(C)C([OH2+])CC1CCC1,O,835.5